Computed interaction energies (gas phase, molecules kept rigid in the shapes that they have in contact, zero with the same shapes far apart, ±0.1 kcal/mol)

NC(=O)CC[SiH3] and CN(C)C (trimethylamine), H···N

distance (Å): interaction energy (kcal/mol)
1.59: -4.1
1.79: -8.1
1.99: -8.9
2.19: -8.4
2.39: -7.4
2.69: -5.8
2.99: -4.3
3.49: -2.7
3.99: -1.7
4.99: -0.8
5.99: -0.4
7.99: -0.1

N#C/C=C/CS and Nc1ccccc1 (aniline), S···C

3.18: -3.9
3.38: -6.6
3.58: -7.3
3.78: -6.9
3.98: -6.2
4.28: -4.9
4.58: -3.7
5.08: -2.4
5.58: -1.6
6.58: -0.8
7.58: -0.4
9.58: -0.2

CC(=O)C(=O)O (pyruvic acid) and Fc1ccccc1 (fluorobenzene), H···C

2.02: -2.4
2.22: -4.4
2.42: -4.8
2.62: -4.6
2.82: -4.0
3.12: -3.2
3.42: -2.4
3.92: -1.5
4.42: -1.0
5.42: -0.4
6.42: -0.2
8.42: -0.1

CCN(C)N=O and c1ccncc1 (pyridine), C···N

2.93: -3.2
3.13: -4.8
3.33: -5.2
3.53: -5.0
3.73: -4.5
4.03: -3.7
4.33: -2.9
4.83: -2.0
5.33: -1.4
6.33: -0.7
7.33: -0.4
9.33: -0.2